Effects of one substituent, computed (isolated molecules, 298.15 K, machine-learned potential, ±0.5 kcal/mol)

Bond dissociation enthalpy:

substituent,molecule,product,bond dissociation enthalpy (kcal/mol)
isopropyl,CC(C)CCCCCO,CC(C)C[CH]CCCO + [H],98.5
chloro,OCCCCCCl,OCCC[CH]CCl + [H],97.9
methyl,CCCCCCO,CC[CH]CCCO + [H],99.2
bromo,OCCCCCBr,OCCC[CH]CBr + [H],95.9
acetyl,CC(=O)CCCCCO,CC(=O)C[CH]CCCO + [H],97.4
formyl,O=CCCCCCO,O=CC[CH]CCCO + [H],96.4
dimethylamino,CN(C)CCCCCO,CN(C)C[CH]CCCO + [H],97.7
aminomethyl,NCCCCCCO,NCC[CH]CCCO + [H],96.5
ethynyl,C#CCCCCCO,C#CC[CH]CCCO + [H],100.3
nitro,O=[N+]([O-])CCCCCO,O=[N+]([O-])C[CH]CCCO + [H],99.6
amino,NCCCCCO,NC[CH]CCCO + [H],96.7
carboxy,O=C(O)CCCCCO,O=C(O)C[CH]CCCO + [H],97.0

Deprotonation enthalpy:

substituent,molecule,product,deprotonation enthalpy (kcal/mol)
methoxy,COc1cccc(C(=O)NCS(C)(=O)=O)c1,COc1cccc(C(=O)N[CH-]S(C)(=O)=O)c1,358.5
trifluoromethyl,CS(=O)(=O)CNC(=O)c1cccc(C(F)(F)F)c1,CS(=O)(=O)[CH-]NC(=O)c1cccc(C(F)(F)F)c1,354.0
nitro,CS(=O)(=O)CNC(=O)c1cccc([N+](=O)[O-])c1,CS(=O)(=O)[CH-]NC(=O)c1cccc([N+](=O)[O-])c1,352.1
dimethylamino,CN(C)c1cccc(C(=O)NCS(C)(=O)=O)c1,CN(C)c1cccc(C(=O)N[CH-]S(C)(=O)=O)c1,360.6
acetoxy,CC(=O)Oc1cccc(C(=O)NCS(C)(=O)=O)c1,CC(=O)Oc1cccc(C(=O)N[CH-]S(C)(=O)=O)c1,357.6
methylsulfonyl,CS(=O)(=O)CNC(=O)c1cccc(S(C)(=O)=O)c1,CS(=O)(=O)[CH-]NC(=O)c1cccc(S(C)(=O)=O)c1,347.7
cyano,CS(=O)(=O)CNC(=O)c1cccc(C#N)c1,CS(=O)(=O)[CH-]NC(=O)c1cccc(C#N)c1,352.0
chloro,CS(=O)(=O)CNC(=O)c1cccc(Cl)c1,CS(=O)(=O)[CH-]NC(=O)c1cccc(Cl)c1,355.6
carbamoyl,CS(=O)(=O)CNC(=O)c1cccc(C(N)=O)c1,CS(=O)(=O)[CH-]NC(=O)c1cccc(C(N)=O)c1,354.4
ethyl,CCc1cccc(C(=O)NCS(C)(=O)=O)c1,CCc1cccc(C(=O)N[CH-]S(C)(=O)=O)c1,359.3
acetamido,CC(=O)Nc1cccc(C(=O)NCS(C)(=O)=O)c1,CC(=O)Nc1cccc(C(=O)N[CH-]S(C)(=O)=O)c1,357.5
amino,CS(=O)(=O)CNC(=O)c1cccc(N)c1,CS(=O)(=O)[CH-]NC(=O)c1cccc(N)c1,360.0

Proton affinity:

substituent,molecule,product,proton affinity (kcal/mol)
vinyl,C=CN1CCC(C(C)C)C1,C=C[NH+]1CCC(C(C)C)C1,223.9
acetoxy,CC(=O)ON1CCC(C(C)C)C1,CC(=O)O[NH+]1CCC(C(C)C)C1,226.2
trifluoromethyl,CC(C)C1CCN(C(F)(F)F)C1,CC(C)C1CC[NH+](C(F)(F)F)C1,208.7
benzyl,CC(C)C1CCN(Cc2ccccc2)C1,CC(C)C1CC[NH+](Cc2ccccc2)C1,235.7
amino,CC(C)C1CCN(N)C1,CC(C)C1CC[NH+](N)C1,226.8
hydroxy,CC(C)C1CCN(O)C1,CC(C)C1CC[NH+](O)C1,220.1
cyano,CC(C)C1CCN(C#N)C1,CC(C)C1CC[NH+](C#N)C1,195.7
ethyl,CCN1CCC(C(C)C)C1,CC[NH+]1CCC(C(C)C)C1,234.4
fluoro,CC(C)C1CCN(F)C1,CC(C)C1CC[NH+](F)C1,211.5
tert-butyl,CC(C)C1CCN(C(C)(C)C)C1,CC(C)C1CC[NH+](C(C)(C)C)C1,238.8
phenyl,CC(C)C1CCN(c2ccccc2)C1,CC(C)C1CC[NH+](c2ccccc2)C1,227.1
chloro,CC(C)C1CCN(Cl)C1,CC(C)C1CC[NH+](Cl)C1,214.5